Calculated positions (Å), relaxed molecules. Atoms in the order of the SMILES, hydrogens last

C1: at (2.39, 1.23, 1.06)
S2: at (1.58, 2.29, -0.09)
O3: at (0.35, 2.73, 0.51)
O4: at (2.51, 3.25, -0.60)
C5: at (1.09, 1.18, -1.42)
C6: at (-0.39, 0.99, -1.65)
C7: at (-0.96, -0.01, -0.67)
C8: at (-1.73, 0.40, 0.42)
C9: at (-2.24, -0.53, 1.31)
C10: at (-1.97, -1.87, 1.09)
N11: at (-2.50, -2.86, 2.04)
O12: at (-2.27, -4.04, 1.81)
O13: at (-3.15, -2.45, 2.99)
C14: at (-1.21, -2.31, 0.02)
C15: at (-0.70, -1.37, -0.86)
N16: at (1.90, 0.54, -2.17)
O17: at (3.23, 0.72, -1.83)
H18: at (2.68, 1.87, 1.89)
H19: at (3.26, 0.79, 0.58)
H20: at (1.68, 0.48, 1.39)
H21: at (-0.51, 0.64, -2.67)
H22: at (-0.89, 1.95, -1.54)
H23: at (-1.91, 1.45, 0.57)
H24: at (-2.83, -0.23, 2.16)
H25: at (-1.03, -3.37, -0.11)
H26: at (-0.11, -1.69, -1.70)
H27: at (3.69, 0.22, -2.51)

Bonds of each atom but hydrogen, with their lengths:
C1: S2 1.76, H18 1.09, H19 1.09, H20 1.08
S2: C1 1.76, O3 1.44, O4 1.43, C5 1.80
O3: S2 1.44
O4: S2 1.43
C5: S2 1.80, C6 1.51, N16 1.28
C6: C5 1.51, C7 1.51, H21 1.09, H22 1.09
C7: C6 1.51, C8 1.40, C15 1.40
C8: C7 1.40, C9 1.38, H23 1.08
C9: C8 1.38, C10 1.38, H24 1.08
C10: C9 1.38, N11 1.47, C14 1.38
N11: C10 1.47, O12 1.22, O13 1.22
O12: N11 1.22
O13: N11 1.22
C14: C10 1.38, C15 1.38, H25 1.08
C15: C7 1.40, C14 1.38, H26 1.08
N16: C5 1.28, O17 1.38
O17: N16 1.38, H27 0.96

Double bonds: S2=O3, S2=O4, C5=N16, N11=O12
Aromatic bonds: C7:C8, C7:C15, C8:C9, C9:C10, C10:C14, C14:C15

C5=N16 Z: S2 and O17 on the same side

SMILES: CS(=O)(=O)/C(Cc1ccc([N+](=O)[O-])cc1)=N\O

N1: at (-1.52, 4.25, -1.93)
C2: at (-1.07, 3.26, -1.05)
C3: at (0.30, 3.04, -0.87)
C4: at (0.74, 2.02, -0.04)
C5: at (-0.16, 1.19, 0.63)
C6: at (0.33, 0.06, 1.49)
C7: at (1.41, 0.46, 2.49)
O8: at (1.54, 1.50, 3.07)
O9: at (2.26, -0.58, 2.68)
C10: at (1.86, -1.69, 1.87)
C11: at (0.99, -1.11, 0.76)
C12: at (0.05, -2.10, 0.13)
C13: at (0.64, -3.27, -0.70)
C14: at (-0.56, -3.13, -1.66)
C15: at (-0.76, -1.70, -1.12)
C16: at (-1.51, 1.42, 0.44)
C17: at (-1.97, 2.43, -0.38)
H18: at (-0.87, 5.01, -2.05)
H19: at (-2.44, 4.59, -1.73)
H20: at (1.01, 3.68, -1.38)
H21: at (1.81, 1.89, 0.10)
H22: at (-0.50, -0.32, 2.08)
H23: at (2.76, -2.19, 1.52)
H24: at (1.28, -2.39, 2.49)
H25: at (1.65, -0.70, -0.02)
H26: at (-0.62, -2.50, 0.90)
H27: at (1.57, -2.95, -1.19)
H28: at (0.81, -4.22, -0.20)
H29: at (-1.38, -3.78, -1.35)
H30: at (-0.38, -3.26, -2.72)
H31: at (-0.21, -0.97, -1.71)
H32: at (-1.78, -1.34, -0.98)
H33: at (-2.23, 0.79, 0.96)
H34: at (-3.04, 2.59, -0.51)

Bonds of each atom but hydrogen, with their lengths:
N1: C2 1.40, H18 1.01, H19 1.00
C2: N1 1.40, C3 1.40, C17 1.40
C3: C2 1.40, C4 1.39, H20 1.08
C4: C3 1.39, C5 1.40, H21 1.09
C5: C4 1.40, C6 1.50, C16 1.38
C6: C5 1.50, C7 1.53, C11 1.53, H22 1.09
C7: C6 1.53, O8 1.20, O9 1.36
O8: C7 1.20
O9: C7 1.36, C10 1.43
C10: O9 1.43, C11 1.52, H23 1.09, H24 1.10
C11: C6 1.53, C10 1.52, C12 1.50, H25 1.10
C12: C11 1.50, C13 1.55, C15 1.54, H26 1.10
C13: C12 1.55, C14 1.54, H27 1.10, H28 1.09
C14: C13 1.54, C15 1.54, H29 1.09, H30 1.08
C15: C12 1.54, C14 1.54, H31 1.09, H32 1.09
C16: C5 1.38, C17 1.38, H33 1.09
C17: C2 1.40, C16 1.38, H34 1.09

Double bond: C7=O8
Aromatic bonds: C2:C3, C2:C17, C3:C4, C4:C5, C5:C16, C16:C17

SMILES: Nc1ccc([C@@H]2C(=O)OC[C@H]2C2CCC2)cc1

C1: at (-1.15, 2.22, 0.10)
C2: at (-0.51, 1.63, 1.11)
O3: at (0.21, 0.47, 1.09)
C4: at (0.25, -0.22, -0.15)
C5: at (1.08, 0.52, -1.13)
N6: at (1.74, 1.06, -1.91)
C7: at (0.83, -1.57, 0.10)
C8: at (0.11, -2.65, -0.16)
F9: at (0.61, -3.88, 0.05)
H10: at (-1.15, 1.85, -0.91)
H11: at (-1.69, 3.13, 0.31)
H12: at (-0.51, 2.04, 2.11)
H13: at (-0.76, -0.30, -0.56)
H14: at (1.83, -1.64, 0.49)
H15: at (-0.89, -2.67, -0.55)

Bonds of each atom but hydrogen, with their lengths:
C1: C2 1.33, H10 1.08, H11 1.08
C2: C1 1.33, O3 1.37, H12 1.08
O3: C2 1.37, C4 1.42
C4: O3 1.42, C5 1.48, C7 1.49, H13 1.09
C5: C4 1.48, N6 1.16
N6: C5 1.16
C7: C4 1.49, C8 1.32, H14 1.08
C8: C7 1.32, F9 1.34, H15 1.07
F9: C8 1.34

Double bonds: C1=C2, C7=C8
Triple bond: C5#N6

C4 [C@@H]: H13, C5, C7 clockwise seen from O3
C7=C8 E: C4 and F9 on opposite sides

SMILES: C=CO[C@@H](C#N)/C=C/F

C1: at (2.33, -0.26, 0.22)
C2: at (1.24, 0.76, 0.52)
C3: at (0.97, 0.85, 2.02)
C4: at (-0.02, 0.45, -0.24)
C5: at (-0.79, -0.74, -0.18)
C6: at (-1.83, -0.52, -1.05)
N7: at (-2.96, -1.28, -1.40)
N8: at (-1.64, 0.71, -1.57)
N9: at (-0.53, 1.32, -1.09)
H10: at (2.55, -0.31, -0.84)
H11: at (2.02, -1.26, 0.55)
H12: at (3.25, 0.00, 0.75)
H13: at (1.57, 1.74, 0.16)
H14: at (1.88, 1.10, 2.56)
H15: at (0.22, 1.61, 2.23)
H16: at (0.60, -0.10, 2.39)
H17: at (-0.61, -1.63, 0.40)
H18: at (-2.98, -1.51, -2.38)
H19: at (-3.00, -2.13, -0.86)
H20: at (-2.26, 1.21, -2.18)

Bonds of each atom but hydrogen, with their lengths:
C1: C2 1.52, H10 1.08, H11 1.10, H12 1.09
C2: C1 1.52, C3 1.53, C4 1.50, H13 1.09
C3: C2 1.53, H14 1.09, H15 1.09, H16 1.08
C4: C2 1.50, C5 1.42, N9 1.32
C5: C4 1.42, C6 1.37, H17 1.08
C6: C5 1.37, N7 1.41, N8 1.35
N7: C6 1.41, H18 1.01, H19 1.01
N8: C6 1.35, N9 1.35, H20 1.00
N9: C4 1.32, N8 1.35

Aromatic bonds: C4:C5, C4:N9, C5:C6, C6:N8, N8:N9

SMILES: CC(C)c1cc(N)[nH]n1